Computed positions (Å) and forces (kcal/mol/Å, ±0.2), distorted molecules. Atoms in the order of the SMILES, hydrogens last

**CC(=O)N/C=C/N=[N+]=[N-]**

Energy above the relaxed shape: 82.1 kcal/mol

atom,x (Å),y (Å),z (Å),Fx (kcal/mol/Å),Fy (kcal/mol/Å),Fz (kcal/mol/Å)
C1,-2.008,-0.146,-1.944,23.7,19.9,-121.3
C2,-1.159,0.236,-0.925,133.8,-36.0,140.7
O3,-1.270,0.933,0.124,-13.7,-34.9,-96.1
N4,0.099,-0.583,-1.010,-35.9,218.6,178.7
C5,0.923,-0.550,0.248,12.8,-213.6,-325.3
C6,1.074,0.082,1.232,-27.0,198.8,240.2
N7,2.111,-0.002,2.135,29.2,-86.3,-75.1
N8,2.105,0.743,3.039,26.2,57.3,103.9
N9,2.339,1.315,3.999,-11.6,6.6,-7.1
H10,-2.932,-0.238,-1.593,-95.1,-4.3,19.9
H11,-1.707,-0.952,-2.615,4.4,-15.5,25.0
H12,-1.878,0.608,-2.731,-22.1,15.7,6.3
H13,0.236,-1.367,-1.415,6.9,-146.9,-89.4
H14,1.755,-1.288,0.018,-20.1,16.1,11.1
H15,0.398,0.842,1.584,-11.5,4.4,-11.5

**NCCC(=O)OCB(O)O**

Energy above the relaxed shape: 9.0 kcal/mol

atom,x (Å),y (Å),z (Å),Fx (kcal/mol/Å),Fy (kcal/mol/Å),Fz (kcal/mol/Å)
N1,-1.661,1.179,-0.118,-11.9,-40.8,-62.7
C2,-0.684,2.095,-0.705,4.1,45.3,58.6
C3,0.389,1.376,-1.442,-6.6,-31.3,-37.7
C4,0.991,0.329,-0.546,12.1,-3.8,3.2
O5,1.761,0.619,0.349,-18.0,-19.0,-14.4
O6,0.556,-0.943,-0.856,10.6,46.6,3.1
C7,0.922,-1.901,0.113,36.4,12.1,34.1
B8,0.130,-1.776,1.487,-11.3,6.6,-7.1
O9,0.390,-2.628,2.513,12.6,-9.8,2.6
O10,-0.892,-0.918,1.669,8.6,-26.6,31.3
H11,-2.153,0.702,-0.945,16.4,17.7,41.0
H12,-2.373,1.643,0.405,-8.3,11.9,6.0
H13,-0.202,2.596,0.211,-11.5,-11.2,-31.8
H14,-1.126,2.910,-1.301,2.6,-8.6,0.0
H15,-0.030,0.861,-2.351,7.2,11.2,17.8
H16,1.161,2.061,-1.785,0.3,0.3,4.0
H17,0.743,-2.828,-0.332,-11.3,-36.2,-17.5
H18,2.029,-1.893,0.308,-19.1,6.0,-4.8
H19,1.147,-3.201,2.340,-7.9,5.2,2.7
H20,-1.096,-0.285,1.003,-4.8,24.4,-28.3

**O[C@@H](F)Cc1ccco1**

Energy above the relaxed shape: 274.5 kcal/mol

atom,x (Å),y (Å),z (Å),Fx (kcal/mol/Å),Fy (kcal/mol/Å),Fz (kcal/mol/Å)
O1,-0.783,2.092,0.695,-173.8,352.5,-193.4
C2,-0.299,1.458,1.465,207.8,-306.9,340.7
F3,-1.302,0.619,2.011,-26.1,-34.5,20.5
C4,0.760,0.363,0.832,168.7,248.7,409.5
C5,0.345,-0.221,-0.132,-63.5,-391.3,-113.4
C6,0.196,-1.569,-0.418,31.5,-222.6,98.5
C7,0.060,-1.993,-1.755,-68.6,173.8,6.3
C8,-0.429,-0.388,-2.222,68.1,-249.3,150.7
O9,-0.006,0.167,-1.168,-80.6,336.9,-252.0
H10,-0.904,1.896,-0.156,-10.1,-37.9,-113.6
H11,0.081,1.837,2.556,-4.4,6.3,-68.3
H12,1.188,-0.194,1.802,-31.5,11.3,-60.4
H13,1.601,1.094,0.704,-4.4,-12.4,-14.9
H14,0.234,-2.604,0.516,5.9,81.8,-63.4
H15,-0.497,-2.665,-2.332,-0.3,-41.0,-0.6
H16,-0.567,-0.074,-3.099,-18.6,84.4,-146.2

**COc1ccc(C#CCCC#N)cc1**

Energy above the relaxed shape: 192.1 kcal/mol

atom,x (Å),y (Å),z (Å),Fx (kcal/mol/Å),Fy (kcal/mol/Å),Fz (kcal/mol/Å)
C1,-3.706,-3.108,1.883,-112.4,13.0,2.9
O2,-2.395,-3.016,2.102,31.7,-40.6,43.3
C3,-1.708,-2.064,1.611,-110.2,106.4,-160.3
C4,-0.433,-1.887,1.665,40.9,-226.5,207.0
C5,0.236,-0.902,1.309,299.9,53.1,56.4
C6,-0.109,-0.043,0.468,8.6,176.2,-153.3
C7,0.730,1.036,-0.204,-68.9,-105.6,78.8
C8,1.484,1.806,-0.671,52.7,122.8,-77.7
C9,2.280,2.971,-1.420,-26.6,-60.3,40.7
C10,3.277,2.113,-2.253,26.1,41.6,-88.6
C11,4.029,3.261,-3.184,-267.2,-298.3,225.5
N12,4.763,3.870,-3.629,266.3,239.7,-176.8
C13,-1.356,-0.142,-0.040,-71.9,-71.6,52.0
C14,-2.289,-1.051,0.444,115.8,-55.4,98.5
H15,-4.046,-3.267,0.877,19.1,-21.8,-26.8
H16,-4.353,-2.055,1.905,37.4,-52.4,35.5
H17,-4.016,-4.038,2.487,-6.1,47.7,-14.4
H18,0.202,-2.647,2.590,-48.3,44.3,-67.3
H19,1.496,-0.849,1.613,-88.2,-5.2,-14.5
H20,1.699,3.787,-2.043,19.8,-51.5,27.3
H21,2.700,3.458,-0.534,12.8,6.9,-15.9
H22,2.702,1.630,-3.118,11.6,4.0,38.3
H23,4.047,1.282,-1.827,-44.3,60.7,-13.9
H24,-1.779,0.545,-0.605,-29.2,72.9,-72.6
H25,-3.252,-1.115,0.163,-69.6,-0.3,-24.0

**CC(=O)OC[C@@H](Br)CC(=O)O**

Energy above the relaxed shape: 12.0 kcal/mol

atom,x (Å),y (Å),z (Å),Fx (kcal/mol/Å),Fy (kcal/mol/Å),Fz (kcal/mol/Å)
C1,-2.747,0.220,0.362,12.0,-17.7,12.4
C2,-1.607,-0.824,0.520,-60.9,179.2,-196.9
O3,-1.419,-1.524,1.354,42.4,-143.5,165.9
O4,-0.821,-0.680,-0.645,2.4,-16.0,21.9
C5,0.334,-1.525,-0.607,-1.1,4.9,-4.9
C6,1.431,-0.873,0.216,0.2,-0.9,-1.5
Br7,2.953,-2.088,0.153,0.9,-0.2,0.3
C8,1.855,0.483,-0.315,0.1,0.1,0.0
C9,0.894,1.579,0.068,-0.6,-0.2,-0.4
O10,0.204,1.597,1.054,0.4,0.1,0.3
O11,0.937,2.596,-0.811,0.3,-0.4,0.2
H12,-3.523,-0.057,1.067,-3.9,2.5,0.4
H13,-2.352,1.199,0.627,1.7,-1.6,0.8
H14,-3.141,0.269,-0.650,3.5,-4.1,0.7
H15,0.074,-2.495,-0.189,1.1,-1.1,-0.6
H16,0.652,-1.633,-1.641,1.3,-1.6,0.3
H17,1.144,-0.813,1.260,0.6,0.4,0.5
H18,1.980,0.464,-1.397,-0.3,-0.2,0.4
H19,2.818,0.766,0.112,0.0,-0.1,0.2
H20,0.348,3.280,-0.467,-0.3,0.2,0.0

**O=C(/C=C(/O)CCO)CB(O)O**

Energy above the relaxed shape: 29.1 kcal/mol

atom,x (Å),y (Å),z (Å),Fx (kcal/mol/Å),Fy (kcal/mol/Å),Fz (kcal/mol/Å)
O1,0.874,0.917,-1.117,8.0,17.0,-27.0
C2,0.508,1.165,0.033,17.1,23.4,-64.8
C3,0.287,0.087,0.850,-55.3,107.4,208.9
C4,0.266,-1.185,0.873,10.5,-112.1,-47.6
O5,-0.023,-1.953,1.936,-0.2,17.2,4.7
C6,0.608,-1.907,-0.395,0.2,-17.0,-2.0
C7,-0.354,-3.033,-0.721,1.4,-0.2,-2.6
O8,-0.197,-4.050,0.280,-0.3,-0.3,0.5
C9,0.321,2.605,0.445,-1.3,-6.2,7.0
B10,-0.485,3.468,-0.630,-1.2,-0.1,-2.3
O11,-1.222,4.558,-0.269,1.0,-0.8,0.3
O12,-0.433,3.167,-1.943,-0.7,1.0,1.0
H13,-0.027,0.506,2.036,19.4,-26.8,-72.9
H14,-0.053,-2.881,1.650,0.5,1.0,-2.7
H15,1.611,-2.331,-0.290,0.3,-0.8,-1.0
H16,0.640,-1.191,-1.210,-0.2,-0.4,0.3
H17,-0.119,-3.442,-1.704,-0.5,-0.5,0.1
H18,-1.383,-2.668,-0.728,-0.2,0.1,0.1
H19,-0.879,-4.714,0.164,0.3,0.2,0.1
H20,1.324,3.045,0.481,0.1,-0.9,0.1
H21,-0.093,2.681,1.450,0.2,-0.2,-0.2
H22,-1.228,4.710,0.674,-0.1,0.1,0.1
H23,0.111,2.374,-2.062,1.0,-1.2,-0.2

**CC(=O)O/C=N\OC(=O)CN**

Energy above the relaxed shape: 13.7 kcal/mol

atom,x (Å),y (Å),z (Å),Fx (kcal/mol/Å),Fy (kcal/mol/Å),Fz (kcal/mol/Å)
C1,-1.886,-1.056,3.445,0.6,0.1,0.5
C2,-1.274,0.186,2.890,-1.4,1.1,3.1
O3,-1.218,1.263,3.404,0.4,-1.1,-1.2
O4,-0.758,-0.076,1.635,2.1,1.2,-3.5
C5,-0.174,0.962,0.991,-0.8,-0.4,1.2
N6,0.341,0.860,-0.166,-5.1,8.4,15.9
O7,0.215,-0.457,-0.646,1.3,22.3,9.7
C8,0.748,-0.506,-1.855,-15.8,-196.4,-71.1
O9,0.690,-1.712,-2.377,8.3,122.2,47.3
C10,1.341,0.596,-2.592,9.7,35.2,-2.8
N11,1.855,0.315,-3.913,-1.9,-1.7,2.7
H12,-1.155,-1.861,3.429,-0.1,0.1,0.0
H13,-2.229,-0.868,4.457,0.0,0.1,-0.4
H14,-2.719,-1.356,2.813,-0.3,-0.2,-0.2
H15,-0.151,1.917,1.490,0.0,0.7,0.4
H16,0.581,1.374,-2.641,2.0,5.4,-1.7
H17,2.130,1.000,-1.959,2.1,5.3,-1.6
H18,1.117,-0.060,-4.493,-0.5,-1.0,0.9
H19,2.552,-0.415,-3.860,-0.5,-1.1,0.8

**CCC(=O)[C@@H](O)c1ccccc1**

Energy above the relaxed shape: 92.6 kcal/mol

atom,x (Å),y (Å),z (Å),Fx (kcal/mol/Å),Fy (kcal/mol/Å),Fz (kcal/mol/Å)
C1,0.856,2.627,-1.951,112.1,114.3,54.8
C2,0.304,1.430,-1.557,-76.2,-207.4,81.0
C3,1.292,0.243,-1.028,80.4,154.5,-86.6
O4,2.505,0.487,-1.099,-17.4,-7.4,22.3
C5,0.882,-1.055,-0.872,-45.2,-125.5,122.3
O6,1.934,-2.033,-0.523,8.4,85.2,-17.3
C7,-0.168,-1.008,0.316,46.9,3.2,62.0
C8,-1.493,-1.058,0.169,-107.8,10.9,-70.5
C9,-2.468,-0.879,1.243,124.7,-30.4,-66.7
C10,-2.068,-0.937,2.490,13.8,54.4,114.7
C11,-0.716,-0.809,2.798,55.7,-7.4,-52.4
C12,0.218,-0.833,1.728,39.3,-25.9,0.6
H13,1.666,2.635,-2.690,-18.2,-9.2,-8.0
H14,0.083,3.338,-2.112,-6.1,19.0,-12.0
H15,1.568,3.087,-1.004,-49.7,-24.7,-50.5
H16,-0.469,1.349,-0.610,31.4,25.6,-59.9
H17,-0.169,0.771,-2.386,3.1,33.8,22.5
H18,0.319,-1.465,-1.630,-23.9,-12.0,-50.0
H19,2.687,-1.345,-0.542,-16.8,-40.8,2.2
H20,-1.998,-1.133,-0.947,33.2,2.7,64.8
H21,-3.402,-0.948,1.019,-130.1,-1.8,-35.2
H22,-2.682,-0.659,3.385,-4.8,-21.6,-26.8
H23,-0.303,-0.673,3.788,-7.8,-4.1,1.6
H24,1.339,-0.947,1.996,-44.9,14.3,-12.9